Relaxed molecules, calculated positions (bohr). Atoms in the order of the SMILES, hydrogens last

atom x y z
C1 -3.445 -3.545 -2.244
S2 -3.375 -0.228 -1.527
N3 -0.592 -0.052 0.051
C4 -0.613 0.926 2.531
C5 1.548 2.080 3.132
C6 3.344 1.894 0.922
C7 1.541 1.208 -1.242
H8 -5.168 -3.865 -3.327
H9 -1.822 -4.072 -3.385
H10 -3.500 -4.656 -0.519
H11 -2.257 0.593 3.687
H12 2.015 2.825 4.969
H13 4.721 0.388 1.239
H14 4.383 3.628 0.541
H15 2.365 -0.039 -2.651
H16 0.858 2.921 -2.178

Bonds of each atom but hydrogen, with their lengths:
C1: S2 3.394, H8 2.060, H9 2.053, H10 2.053
S2: C1 3.394, N3 3.204
N3: S2 3.204, C4 2.666, C7 2.794
C4: N3 2.666, C5 2.522, H11 2.037
C5: C4 2.522, C6 2.854, H12 2.037
C6: C5 2.854, C7 2.899, H13 2.065, H14 2.057
C7: N3 2.794, C6 2.899, H15 2.054, H16 2.068

Double bond: C4=C5

SMILES: CSN1C=CCC1

---

atom x y z
C1 -5.473 -2.034 0.220
S2 -2.846 -0.938 -1.614
O3 -3.689 1.471 -2.818
C4 -0.931 -0.031 1.071
C5 1.699 0.851 0.328
C6 1.747 2.827 -1.774
O7 0.062 4.812 -1.265
O8 3.149 -1.264 -0.610
C9 4.804 -2.265 1.014
F10 3.698 -3.080 3.150
F11 6.586 -0.620 1.724
F12 5.914 -4.208 -0.079
H13 -6.967 -2.494 -1.114
H14 -4.922 -3.714 1.271
H15 -6.084 -0.527 1.480
H16 -1.948 1.507 1.992
H17 -0.802 -1.647 2.339
H18 2.612 1.615 2.009
H19 1.319 1.894 -3.566
H20 3.649 3.600 -1.897
H21 -1.573 4.247 -1.862

Bonds of each atom but hydrogen, with their lengths:
C1: S2 3.386, H13 2.055, H14 2.057, H15 2.057
S2: C1 3.386, O3 2.822, C4 3.420
O3: S2 2.822
C4: S2 3.420, C5 2.872, H16 2.061, H17 2.058
C5: C4 2.872, C6 2.885, O8 2.730, H18 2.060
C6: C5 2.885, O7 2.653, H19 2.065, H20 2.057
O7: C6 2.653, H21 1.830
O8: C5 2.730, C9 2.526
C9: O8 2.526, F10 2.540, F11 2.527, F12 2.490
F10: C9 2.540
F11: C9 2.527
F12: C9 2.490

Double bond: S2=O3

SMILES: C[S@@](=O)C[C@H](CO)OC(F)(F)F

---

atom x y z
C1 -4.867 -7.953 0.524
C2 -3.089 -6.316 -0.227
C3 -2.916 -3.765 0.749
C4 -1.152 -2.093 0.018
C5 -1.116 0.488 1.106
O6 -2.694 1.132 2.657
C7 0.883 2.314 0.285
C8 2.745 1.728 -1.489
C9 4.541 3.522 -2.171
C10 4.491 5.912 -1.085
C11 2.638 6.510 0.685
C12 0.847 4.724 1.364
H13 -6.263 -7.419 1.919
H14 -4.965 -9.844 -0.236
H15 -1.706 -6.883 -1.628
H16 -4.293 -3.171 2.146
H17 0.243 -2.638 -1.368
H18 2.822 -0.117 -2.357
H19 5.976 3.051 -3.544
H20 5.890 7.303 -1.616
H21 2.595 8.368 1.533
H22 -0.610 5.149 2.730

Bonds of each atom but hydrogen, with their lengths:
C1: C2 2.531, H13 2.045, H14 2.040
C2: C1 2.531, C3 2.737, H15 2.049
C3: C2 2.737, C4 2.538, H16 2.050
C4: C3 2.538, C5 2.801, H17 2.041
C5: C4 2.801, O6 2.304, C7 2.829
O6: C5 2.304
C7: C5 2.829, C8 2.638, C12 2.641
C8: C7 2.638, C9 2.629, H18 2.040
C9: C8 2.629, C10 2.626, H19 2.041
C10: C9 2.626, C11 2.631, H20 2.043
C11: C10 2.631, C12 2.619, H21 2.043
C12: C7 2.641, C11 2.619, H22 2.042

Double bonds: C1=C2, C3=C4, C5=O6
Aromatic bonds: C7:C8, C7:C12, C8:C9, C9:C10, C10:C11, C11:C12

SMILES: C=C/C=C/C(=O)c1ccccc1